## Reaction energies (calculated, gas phase, 298.15 K, ±0.7 kcal/mol)

{"reaction": "CC(=O)ON1CCC([N+](=O)[O-])C1 + ClCl -> CC(=O)ON1CCC(Cl)([N+](=O)[O-])C1 + Cl", "heat_of_reaction_kcal_per_mol": -24.5, "delta_g_kcal_per_mol": -24.1, "log10_k": 17.7}
{"reaction": "CC(=O)ON1CCC([N+](=O)[O-])C1 + C -> CC + O=CON1CCC([N+](=O)[O-])C1", "heat_of_reaction_kcal_per_mol": 9.6, "delta_g_kcal_per_mol": 8.4, "log10_k": -6.2}
{"reaction": "CC(=O)ON1CCC([N+](=O)[O-])C1 + 3 [H][H] -> CC(=O)ON1CCC(N)C1 + 2 O", "heat_of_reaction_kcal_per_mol": -103.1, "delta_g_kcal_per_mol": -100.6, "log10_k": 73.8}
{"reaction": "CC(=O)ON1CCC([N+](=O)[O-])C1 + ClCl -> O=C(CCl)ON1CCC([N+](=O)[O-])C1 + Cl", "heat_of_reaction_kcal_per_mol": -22.6, "delta_g_kcal_per_mol": -22.0, "log10_k": 16.1}
{"reaction": "NC(=O)CNC[N+](=O)[O-] + 3 [H][H] -> NCNCC(N)=O + 2 O", "heat_of_reaction_kcal_per_mol": -103.2, "delta_g_kcal_per_mol": -100.0, "log10_k": 73.3}
{"reaction": "NC(=O)CNC[N+](=O)[O-] + C -> CCNC[N+](=O)[O-] + NC=O", "heat_of_reaction_kcal_per_mol": 7.5, "delta_g_kcal_per_mol": 4.8, "log10_k": -3.6}
{"reaction": "NC(=O)CNC[N+](=O)[O-] + C -> CC(N)=O + CNC[N+](=O)[O-]", "heat_of_reaction_kcal_per_mol": 3.6, "delta_g_kcal_per_mol": 0.0, "log10_k": 0.0}
{"reaction": "NC(=O)CNC[N+](=O)[O-] + ClCl -> NC(=O)CNC(Cl)[N+](=O)[O-] + Cl", "heat_of_reaction_kcal_per_mol": -25.1, "delta_g_kcal_per_mol": -24.7, "log10_k": 18.1}